Relaxed molecules: computed positions (Å); atoms in the order of the SMILES, hydrogens last

16
C6H7NO2
C 1.428 -1.523 1.302
C 1.288 -1.069 0.061
C 0.689 0.251 -0.302
O 0.346 0.946 0.925
C 0.019 2.183 0.753
N -0.295 3.292 0.617
C -0.536 0.008 -1.193
C -1.896 0.083 -0.567
O -0.334 -0.279 -2.347
H 1.129 -0.939 2.160
H 1.860 -2.496 1.479
H 1.587 -1.659 -0.795
H 1.395 0.864 -0.864
H -2.628 -0.305 -1.267
H -1.915 -0.481 0.364
H -2.136 1.121 -0.327

SMILES: C=C[C@H](OC#N)C(C)=O

---

23
C9H10O4
C -3.173 -2.853 -0.289
C -1.786 -2.698 0.128
C -0.637 -2.593 0.487
C 0.745 -2.490 0.930
O 1.238 -3.349 1.638
C 1.522 -1.314 0.495
C 1.003 -0.345 -0.260
C 1.784 0.860 -0.705
O 3.128 0.803 -0.334
C 1.154 2.120 -0.130
O 1.754 2.869 0.601
O -0.105 2.282 -0.521
C -0.756 3.443 0.019
H -3.821 -2.936 0.581
H -3.500 -2.004 -0.885
H -3.289 -3.757 -0.884
H 2.550 -1.282 0.826
H -0.028 -0.398 -0.588
H 1.701 0.935 -1.795
H 3.282 1.552 0.255
H -0.758 3.396 1.104
H -1.766 3.417 -0.371
H -0.239 4.343 -0.302

SMILES: CC#CC(=O)/C=C/[C@H](O)C(=O)OC

---

19
C6H9NO3
C 2.729 1.011 -0.938
C 1.297 0.586 -1.020
O 0.352 1.325 -1.133
O 1.190 -0.761 -0.956
C -0.080 -1.311 -1.144
C -0.959 -1.449 -0.162
C -0.786 -0.976 1.244
C -1.814 0.075 1.651
N -1.962 1.096 0.776
O -2.445 -0.015 2.688
H 3.237 0.715 -1.854
H 2.780 2.086 -0.821
H 3.220 0.508 -0.109
H -0.250 -1.649 -2.155
H -1.892 -1.935 -0.417
H 0.211 -0.556 1.385
H -0.906 -1.799 1.945
H -1.352 1.199 -0.019
H -2.570 1.850 1.038

SMILES: CC(=O)O/C=C\CC(N)=O

---

18
C5H9NO3
C 2.049 -0.111 1.081
C 1.115 -1.302 0.880
C 0.080 -1.034 -0.164
N 0.011 -1.795 -1.186
O -1.036 -1.422 -2.038
C -0.890 0.086 0.090
O -1.707 0.051 0.974
O -0.695 1.119 -0.729
C -1.605 2.209 -0.524
H 2.786 -0.334 1.851
H 2.575 0.128 0.159
H 1.496 0.774 1.395
H 1.668 -2.189 0.580
H 0.597 -1.526 1.815
H -0.982 -2.084 -2.730
H -1.529 2.579 0.495
H -2.624 1.881 -0.712
H -1.308 2.971 -1.236

SMILES: CC/C(=N/O)C(=O)OC